Arch cut from lithium fluoride, Li20F20, calculated

Root-mean-square spreads of the atoms along three axes (Å): as cut 5.1 × 2.6 × 0.9, relaxed 5.3 × 1.9 × 1.3

Energy released: 10.5 eV, ±2%

As cut (Å):
F -5.86 -0.04 0.01
Li -5.88 -0.02 1.97
F -5.89 0.01 3.97
Li -5.88 0.02 5.89
F -5.89 -0.03 7.81
Li -5.87 1.97 -0.00
F -5.89 1.94 1.97
Li -5.88 2.02 3.89
F -5.87 1.96 5.87
Li -3.97 -0.00 -0.02
F -3.93 0.00 1.95
Li -3.91 0.05 3.92
F -3.90 -0.02 5.94
Li -3.90 0.01 7.84
Li -3.94 1.92 5.89
Li -1.96 0.02 5.88
F -1.97 -0.00 7.84
F -1.92 1.97 5.89
F -0.00 -0.01 5.87
Li 0.03 0.01 7.82
Li -0.01 1.93 5.88
Li 2.00 0.01 5.90
F 1.95 0.02 7.85
F 1.95 1.95 5.90
F 3.93 -0.02 5.90
Li 3.93 0.01 7.84
Li 3.92 1.94 5.89
F 5.87 0.01 0.02
Li 5.88 0.01 1.97
F 5.86 0.06 3.94
Li 5.90 0.00 5.89
F 5.86 -0.02 7.88
Li 5.90 1.97 0.01
F 5.87 1.99 1.94
Li 5.86 1.96 3.92
F 5.92 1.94 5.86
Li 7.85 -0.01 0.02
F 7.86 0.01 1.99
Li 7.85 0.01 3.88
F 7.83 -0.03 5.90

Relaxed (Å):
F -7.78 -1.58 3.17
Li -6.75 -0.86 4.73
F -5.85 -0.24 6.17
Li -4.52 0.75 7.16
F -3.78 0.51 8.69
Li -8.34 0.05 3.08
F -7.42 0.85 4.28
Li -6.30 1.46 5.53
F -4.80 2.23 6.00
Li -6.37 -2.57 2.99
F -5.32 -1.96 4.18
Li -4.38 -1.11 5.45
F -3.14 0.07 5.83
Li -2.15 0.17 8.80
Li -3.17 1.94 5.39
Li -1.31 0.37 6.03
F -0.79 -0.08 7.78
F -1.44 2.08 5.24
F 0.38 0.10 5.37
Li 0.85 -0.33 7.10
Li 0.23 1.84 4.70
Li 2.25 0.45 5.18
F 2.57 -0.21 6.90
F 1.92 2.06 4.36
F 4.00 0.38 4.64
Li 4.27 -0.43 6.38
Li 3.63 1.97 3.79
F 7.35 2.41 3.68
Li 7.28 2.10 0.29
F 5.68 1.11 0.14
Li 5.67 -0.49 4.39
F 5.73 -1.20 5.98
Li 6.28 3.36 2.73
F 6.50 3.55 0.93
Li 4.98 2.57 0.88
F 4.50 2.85 2.57
Li 7.84 0.94 2.93
F 8.17 0.86 1.14
Li 6.60 -0.06 1.14
F 6.56 -0.40 2.87

* * *

Snowman cut from diamond, C34H36, heated, 1.5 ps at each temperature

temperature (K): 300, 700, 1100, 1600, 2200
bonds left from before heating: 100%, 100%, 100%, 100%, 100%
pieces: 1, 1, 1, 1, 1
outcome: holds its shape, holds its shape, holds its shape, holds its shape, holds its shape

* * *

Stool cut from silver, Ag36

Root-mean-square spreads of the atoms along three axes (Å): as cut 4.2 × 3.7 × 2.6, relaxed 2.6 × 2.5 × 1.8

Energy released: 25.1 eV, error not measured